# Isomers (calculated, gas phase, 298.15 K)

## C4H2FNO2S (±1.7 kJ/mol)

isomer: ΔH relative to the lowest isomer listed (kJ/mol)
O=C(O)c1nc(F)cs1: 0.0
O=C(O)c1csc(F)n1: 2.7
O=[N+]([O-])c1cscc1F: 351.0
O=[N+]([O-])c1ccc(F)s1: 354.8

## C12H17F3N2O4S (±1.3 kJ/mol)

C[C@]1(OC(F)(F)F)[C@@H](Cc2nnco2)CCC[C@@H]1S(C)(=O)=O: 0.0
C[C@]1(OC(F)(F)F)[C@H](Cc2nnco2)CCC[C@H]1S(C)(=O)=O: 0.5
C[C@]1(OC(F)(F)F)[C@@H](Cc2nnco2)CCC[C@H]1S(C)(=O)=O: 7.3
C[C@]1(OC(F)(F)F)[C@H](Cc2nnco2)CCC[C@@H]1S(C)(=O)=O: 7.5

## C7H12O2 (±0.8 kJ/mol)

C=C/C=C/OCCCO: 0.0
C=C/C=C\OCCCO: 4.7